Computed enthalpies of homolysis of CNC(=O)c1cccc(S)c1 (isolated molecules, 298.15 K, ±2 kJ/mol):

bond: radicals formed | enthalpy of homolysis (kJ/mol)
C-H: CNC(=O)c1cc[c]c(S)c1 + [H] (hydrogen atom) | 474
C-H: CNC(=O)c1c[c]cc(S)c1 + [H] (hydrogen atom) | 472
C-H: CNC(=O)c1[c]c(S)ccc1 + [H] (hydrogen atom) | 467
C-H: CNC(=O)c1[c]ccc(S)c1 + [H] (hydrogen atom) | 466
N-H: C[N]C(=O)c1cccc(S)c1 + [H] (hydrogen atom) | 443
C-C: CN[C]=O + Sc1c[c]ccc1 | 423
C-N: C[NH] + O=[C]c1cccc(S)c1 | 403
C-N: [CH3] (methyl radical) + [NH]C(=O)c1cccc(S)c1 | 391
C-H: [CH2]NC(=O)c1cccc(S)c1 + [H] (hydrogen atom) | 391
C-S: CNC(=O)c1c[c]ccc1 + [SH] (sulfanyl radical) | 368
S-H: CNC(=O)c1cccc([S])c1 + [H] (hydrogen atom) | 337